Calculated reaction thermochemistry (isolated molecules, 298.15 K, from a machine-learned potential, ±0.6 kcal/mol)

reaction,type,heat of reaction (kcal/mol)
C=CCOC(C)=O + O ⇌ C=CCO + CC(=O)O,hydrolysis of the C(=O)-O bond,3.6
C=CCOC(C)=O + C ⇌ C=C + CCOC(C)=O,exchange of groups with methane,3.4
CC(=O)C1CCC(C#N)CC1 + ClCl ⇌ CC(=O)C1CCC(Cl)(C#N)CC1 + Cl,chlorination of a saturated carbon,-27.0
CC(=O)C1CCC(C#N)CC1 + [H][H] ⇌ CC(O)C1CCC(C#N)CC1,hydrogenation of the C=O bond,-13.7
CNc1c(C#N)c(C)nc(C[N+](=O)[O-])c1C(F)F + C ⇌ CNc1c(C#N)c(C)nc(C)c1C(F)F + C[N+](=O)[O-],exchange of groups with methane,-1.8
CNc1c(C#N)c(C)nc(C[N+](=O)[O-])c1C(F)F + ClCl ⇌ CNc1c(C#N)c(C)nc(C[N+](=O)[O-])c1C(F)(F)Cl + Cl,chlorination of a saturated carbon,-28.4
COc1nc(C#N)c[nH]1 + ClCl ⇌ N#Cc1c[nH]c(OCCl)n1 + Cl,chlorination of a saturated carbon,-27.9
COc1nc(C#N)c[nH]1 + ClCl ⇌ COc1nc(C#N)c(Cl)[nH]1 + Cl,chlorination of the aromatic ring,-24.7